Geometry (computed, gas phase, Å, at the energy minimum):

N[C@@]12O[C@H](O)C[C@@H]1[C@](B(O)O)(C(=O)C=O)[C@@H](/C=N\O)N2C(F)F, C10H14BF2N3O7

37
C10H14BF2N3O7
N -1.2796 -2.1830 -0.4899
C -0.0958 -1.4667 -0.0817
O 0.9896 -2.3613 0.0883
C 2.2060 -1.7160 -0.2437
O 2.7520 -1.0214 0.8413
C 1.8599 -0.6937 -1.3171
C 0.3545 -0.4345 -1.1411
C -0.0783 0.9275 -0.5488
B -1.6108 1.2321 -0.9564
O -1.9239 2.5454 -1.1105
O -2.5393 0.2729 -1.1397
C 0.7683 2.0817 -1.0034
O 1.4042 2.8028 -0.2676
C 0.8209 2.3653 -2.5011
O 0.3151 1.6376 -3.3180
C 0.1034 0.6915 0.9679
C -0.5421 1.7084 1.8737
N -1.7344 1.7886 2.3337
O -2.6459 0.8184 1.9568
N -0.4234 -0.6755 1.1093
C -0.3769 -1.2545 2.3945
F 0.8822 -1.5419 2.8476
F -1.0362 -2.4373 2.3723
H -1.0407 -2.8113 -1.2477
H -1.6250 -2.7448 0.2784
H 2.8754 -2.5092 -0.5737
H 2.7394 -1.6041 1.6060
H 2.0536 -1.0999 -2.3067
H 2.4792 0.1910 -1.1834
H -0.1661 -0.6259 -2.0745
H -2.8542 2.6755 -1.3110
H -2.2450 -0.6461 -0.9803
H 1.3781 3.2775 -2.7647
H 1.1750 0.7126 1.1869
H 0.0967 2.5205 2.1935
H -2.2025 0.1715 1.3822
H -0.8332 -0.5937 3.1280

Rotational constants (GHz): 0.374, 0.282, 0.228

Cc1ccc(N[C@@H]([SiH3])C(=O)O)cc1, C9H13NO2Si

26
C9H13NO2Si
C 0.2472 4.2518 -1.2093
C 0.0004 2.8467 -0.7378
C -1.1804 2.5080 -0.0702
C -1.4052 1.2258 0.3968
C -0.4499 0.2179 0.2095
N -0.7000 -1.0506 0.7291
C 0.0291 -2.2010 0.2356
Si 1.5138 -2.5344 1.3844
C -0.8830 -3.3901 0.2258
O -2.0261 -3.3924 0.6031
O -0.2595 -4.4891 -0.2393
C 0.7285 0.5426 -0.4621
C 0.9399 1.8414 -0.9230
H 0.5702 4.8917 -0.3870
H -0.6566 4.6900 -1.6307
H 1.0227 4.2771 -1.9727
H -1.9404 3.2639 0.0826
H -2.3283 0.9903 0.9112
H -1.6780 -1.2612 0.8679
H 0.3778 -2.0652 -0.7954
H 2.1510 -1.2398 1.6731
H 0.9862 -3.1353 2.6224
H 2.4824 -3.4468 0.7488
H -0.9022 -5.2084 -0.1975
H 1.4965 -0.1995 -0.6250
H 1.8639 2.0663 -1.4404

Rotational constants (GHz): 1.617, 0.327, 0.296

O=C(Nc1cc[nH]n1)Nc1sc2c(c1F)C[C@@H](Cl)[C@@H](Cl)[C@H]2CCO, C14H15Cl2FN4O2S

39
C14H15Cl2FN4O2S
O 3.0647 -1.1073 -0.5944
C 2.3826 -2.1089 -0.4650
N 2.9696 -3.3630 -0.4721
C 2.4012 -4.6134 -0.3004
C 3.1015 -5.8399 -0.2793
C 2.1210 -6.7833 -0.0835
N 0.9512 -6.1236 -0.0030
N 1.0960 -4.7873 -0.1340
N 1.0331 -2.0865 -0.3092
C 0.3055 -0.9055 -0.2738
S 0.9819 0.6832 -0.3143
C -0.5873 1.3977 -0.1844
C -1.5851 0.4684 -0.1155
C -1.0497 -0.8406 -0.1649
F -1.8166 -1.9449 -0.0976
C -3.0369 0.8183 -0.0005
C -3.2152 2.2766 -0.3825
Cl -4.8901 2.8053 -0.0635
C -2.2128 3.1940 0.3050
Cl -2.3258 3.0249 2.0827
C -0.7978 2.8855 -0.2029
C 0.3035 3.6497 0.5276
C 0.1009 5.1490 0.4970
O 1.2822 5.7422 1.0138
H 3.9674 -3.3177 -0.5754
H 4.1576 -6.0030 -0.3897
H 2.1733 -7.8536 0.0027
H 0.0335 -6.4995 0.1378
H 0.5371 -2.9663 -0.2031
H -3.3919 0.6651 1.0199
H -3.6436 0.1928 -0.6546
H -3.0696 2.3997 -1.4560
H -2.4708 4.2291 0.0952
H -0.7955 3.2277 -1.2468
H 0.3716 3.3103 1.5602
H 1.2605 3.4309 0.0493
H -0.0794 5.4816 -0.5321
H -0.7645 5.4278 1.1045
H 1.1366 6.6847 1.1028

Rotational constants (GHz): 0.357, 0.087, 0.073

O=C(CBr)/N=C\c1ccco1, C7H6BrNO2

17
C7H6BrNO2
O 0.8884 -0.5721 2.2962
C -0.2636 -0.3506 1.9999
C -1.3469 -1.3836 2.2032
Br -2.1601 -1.8400 0.5002
N -0.7416 0.8937 1.6012
C -0.5065 1.4202 0.4634
C 0.2374 0.8689 -0.6475
C 1.0710 -0.1964 -0.8425
C 1.4696 -0.1447 -2.2067
C 0.8578 0.9462 -2.7391
O 0.1100 1.5795 -1.8108
H -2.1439 -0.9969 2.8291
H -0.9157 -2.2895 2.6100
H -0.9210 2.4077 0.2800
H 1.3768 -0.9057 -0.0956
H 2.1285 -0.8204 -2.7211
H 0.8597 1.3839 -3.7199

Rotational constants (GHz): 1.236, 0.542, 0.456

C=COc1c(SC)cccc1B(O)O, C9H11BO3S

25
C9H11BO3S
C -0.1409 -1.3292 1.9896
C 0.1665 -2.0892 0.9433
O 0.1480 -1.7092 -0.3773
C 0.0509 -0.3447 -0.6208
C 1.1984 0.4423 -0.4927
S 2.7540 -0.2715 -0.0433
C 3.0065 0.5352 1.5528
C 1.0981 1.8048 -0.7733
C -0.1153 2.3647 -1.1502
C -1.2368 1.5565 -1.2799
C -1.1786 0.1813 -1.0245
B -2.4674 -0.6951 -1.2324
O -2.4713 -2.0533 -1.2206
O -3.6363 -0.0339 -1.4640
H -0.4274 -0.2929 1.8920
H -0.1043 -1.7707 2.9723
H 0.4460 -3.1284 1.0256
H 3.0019 1.6169 1.4484
H 2.2430 0.2182 2.2594
H 3.9844 0.2158 1.9065
H 1.9870 2.4174 -0.7046
H -0.1778 3.4226 -1.3619
H -2.1808 1.9819 -1.5900
H -1.5868 -2.3919 -1.0512
H -4.3609 -0.6474 -1.6032

Rotational constants (GHz): 0.995, 0.479, 0.367

CC(=O)Oc1ccc(CC#N)s1, C8H7NO2S

19
C8H7NO2S
C -1.4117 -2.8425 2.7291
C -0.4806 -2.2392 1.7246
O 0.5147 -2.7361 1.2862
O -0.9347 -0.9958 1.3738
C -0.2651 -0.2492 0.4393
C 0.9994 -0.3057 -0.0601
C 1.2223 0.7413 -1.0061
C 0.1421 1.5460 -1.1956
C 0.0004 2.7316 -2.1081
C 1.2506 3.0061 -2.8146
N 2.2478 3.2067 -3.3626
S -1.1915 1.0514 -0.2193
H -1.0899 -3.8540 2.9474
H -2.4276 -2.8406 2.3420
H -1.4004 -2.2435 3.6372
H 1.7240 -1.0491 0.2152
H 2.1567 0.8848 -1.5282
H -0.7795 2.5619 -2.8517
H -0.2769 3.6259 -1.5484

Rotational constants (GHz): 2.752, 0.374, 0.332